# Proton affinities of C#CC=[O+][O-] (calculated, gas phase, 298.15 K, ±0.017 eV)

ion formed       atom  proton affinity (eV)
C#CC=[OH+2][O-]  O     6.047